Conformers of O=[N+]([O-])[C@H]1C[C@H](C(F)(F)F)c2c(B(O)O)cc(Cl)c(Cl)c21, computed (gas phase, atoms numbered as in the SMILES, hydrogens last, from a machine-learned potential, ±0.4 kJ/mol):

| conformer | shape | energy above the lowest (kJ/mol) |
| --- | --- | --- |
| 1 | O1-N2-C4-C5 -73°; C5-C6-C7-F8 -53°; C11-C12-B13-O14 32°; C12-B13-O14-H26 -179°; C12-B13-O15-H27 7° | 0.00 |
| 2 | O1-N2-C4-C5 -73°; C5-C6-C7-F8 -51°; C11-C12-B13-O14 18°; C12-B13-O14-H26 -179°; C12-B13-O15-H27 -177° | 6.84 |